Proton affinities (computed, isolated molecules, 298.15 K, from a machine-learned potential, ±2 kJ/mol):

**OCC1C2CCCC12**

ion formed	atom	proton affinity (kJ/mol)
[OH2+]CC1C2CCCC12	O	807

**C#CCC1=CCCS1(=O)=O**

ion formed	atom	proton affinity (kJ/mol)
C#CCC1=CCCS1(=O)=[OH+]	O	835

**C=C(C)C1=CCCS1(=O)=O**

ion formed	atom	proton affinity (kJ/mol)
C=C(C)C1=CCCS1(=O)=[OH+]	O	831

**CC#CC1=CCCS1(=O)=O**

ion formed	atom	proton affinity (kJ/mol)
CC#CC1=CCCS1(=O)=[OH+]	O	832

**CC(=O)NC1=CCCS1(=O)=O**

ion formed	atom	proton affinity (kJ/mol)
CC(=[OH+])NC1=CCCS1(=O)=O	O	885

**CC(C)C1=CCCS1(=O)=O**

ion formed	atom	proton affinity (kJ/mol)
CC(C)C1=CCCS1(=O)=[OH+]	O	834

**CN(C)C1=CCCS1(=O)=O**

ion formed	atom	proton affinity (kJ/mol)
C[NH+](C)C1=CCCS1(=O)=O	N	896
CN(C)C1=CCCS1(=O)=[OH+]	O	831